## Isomers of C4H9NO2S2 (calculated, gas phase, 298.15 K, ±0.018 eV)

| isomer | enthalpy above the lowest of these (eV) |
| --- | --- |
| C[S@@](=O)CC(=N)[S@@](C)=O | 2.200 |
| CS(=O)(=O)[C@@H]1NCCS1 | 0.939 |
| C[S@@](=O)CNC(=O)CS | 0.740 |
| CS[C@@H](N)C(=O)OCS | 0.437 |
| CC(=O)OCSSCN | 0.081 |
| CSCNC(=O)OCS | 0.000 |